Computed bonds broken and formed (isolated molecules, 298.15 K, bond dissociation enthalpies in kcal/mol, ±0.6 kcal/mol):

N#Cc1ccc(C(Cl)c2ccccc2)cc1 + methane (C) → Cc1ccc(C#N)cc1 + chloromethylbenzene (ClCc1ccccc1); broken C-C in N#Cc1ccc(C(Cl)c2ccccc2)cc1 88.4, C-H in methane (C) 104.7; formed C-C in Cc1ccc(C#N)cc1 104.2, C-H in chloromethylbenzene (ClCc1ccccc1) 86.4; ΔH 193.1 - 190.6 = 2.5 kcal/mol

N#Cc1ccc(C(F)c2ccccc2)cc1 + hydrogen fluoride (F) → fluorine (FF) + N#Cc1ccc(Cc2ccccc2)cc1; broken F-C in N#Cc1ccc(C(F)c2ccccc2)cc1 94.6, F-H in hydrogen fluoride (F) 136.3; formed F-F in fluorine (FF) 38.3, C-H in N#Cc1ccc(Cc2ccccc2)cc1 82.7; ΔH 230.9 - 121.0 = 109.9 kcal/mol